Vibrations, calculated (isolated molecules, harmonic):

C#C[C@H]1C[C@H]([C@H](N)Oc2cccnn2)CCC[C@]1(N)F, C14H19FN4O:

Vibrational wavenumbers, cm⁻¹: 26, 35, 49, 77, 96, 113, 119, 129, 175, 209, 225, 250, 261, 283, 310, 335, 341, 370, 386, 401, 406, 412, 426, 450, 462, 502, 531, 554, 580, 594, 631, 639, 650, 655, 696, 739, 756, 801, 814, 824, 829, 853, 867, 887, 888, 930, 938, 952, 957, 1006, 1026, 1030, 1044, 1056, 1059, 1076, 1113, 1120, 1143, 1153, 1180, 1183, 1191, 1199, 1216, 1240, 1270, 1293, 1302, 1311, 1329, 1337, 1351, 1366, 1376, 1386, 1397, 1413, 1419, 1424, 1434, 1448, 1480, 1481, 1490, 1506, 1509, 1597, 1640, 1658, 1670, 2173, 3005, 3020, 3041, 3043, 3047, 3064, 3083, 3090, 3105, 3111, 3117, 3195, 3208, 3221, 3462, 3516, 3517, 3608, 3611
Zero-point energy: 8.838 eV
Entropy at 298.15 K (vibrations below 60 cm^-1 counted as 60): 576.7 J/(mol K)
Rotational constants (GHz): 0.746, 0.161, 0.156

C#C[C@H]1C[C@H]([C@@H](N)Oc2cccnn2)CCC[C@]1(N)F, C14H19FN4O:

Vibrational wavenumbers, cm⁻¹: 28, 40, 48, 64, 83, 112, 134, 145, 185, 195, 227, 255, 265, 296, 334, 342, 364, 386, 388, 411, 414, 422, 435, 469, 518, 529, 541, 543, 559, 585, 628, 639, 644, 656, 666, 756, 761, 806, 818, 826, 829, 852, 859, 885, 893, 930, 939, 944, 971, 1007, 1007, 1026, 1031, 1045, 1056, 1068, 1086, 1117, 1127, 1150, 1171, 1180, 1194, 1223, 1232, 1240, 1252, 1276, 1292, 1316, 1325, 1334, 1345, 1365, 1380, 1389, 1403, 1407, 1411, 1422, 1425, 1453, 1479, 1484, 1492, 1502, 1506, 1597, 1639, 1659, 1664, 2171, 3015, 3032, 3041, 3047, 3057, 3083, 3087, 3090, 3097, 3101, 3124, 3194, 3207, 3221, 3462, 3517, 3519, 3610, 3614
Zero-point energy: 8.845 eV
Entropy at 298.15 K (vibrations below 60 cm^-1 counted as 60): 574.3 J/(mol K)
Rotational constants (GHz): 0.707, 0.173, 0.163

C#C[C@H]1C[C@H]([C@@H](N)Oc2cccnn2)CCC[C@@]1(N)F, C14H19FN4O:

Vibrational wavenumbers, cm⁻¹: 28, 38, 48, 76, 83, 124, 138, 153, 164, 192, 216, 235, 266, 284, 311, 337, 354, 378, 388, 393, 404, 414, 446, 461, 489, 540, 552, 569, 592, 596, 605, 635, 637, 663, 686, 746, 755, 785, 800, 823, 827, 840, 866, 885, 914, 925, 928, 938, 998, 1006, 1024, 1029, 1035, 1054, 1056, 1075, 1103, 1119, 1123, 1144, 1181, 1192, 1203, 1233, 1239, 1248, 1253, 1283, 1290, 1312, 1331, 1338, 1348, 1364, 1375, 1393, 1404, 1410, 1415, 1423, 1425, 1454, 1480, 1481, 1494, 1498, 1501, 1597, 1639, 1663, 1665, 2170, 3033, 3035, 3042, 3051, 3054, 3070, 3076, 3080, 3094, 3096, 3104, 3195, 3208, 3221, 3462, 3524, 3529, 3619, 3620
Zero-point energy: 8.847 eV
Entropy at 298.15 K (vibrations below 60 cm^-1 counted as 60): 575.2 J/(mol K)
Rotational constants (GHz): 0.697, 0.169, 0.152

C#C[C@H]1C[C@](C)(C#C)N[C@@H]1S, C9H11NS:

Vibrational wavenumbers, cm⁻¹: 38, 79, 107, 157, 163, 187, 220, 247, 255, 313, 334, 402, 431, 471, 509, 548, 579, 642, 649, 652, 657, 658, 685, 749, 831, 862, 929, 948, 979, 1012, 1050, 1098, 1110, 1154, 1184, 1208, 1248, 1274, 1298, 1318, 1340, 1379, 1411, 1437, 1488, 1495, 1503, 2158, 2178, 2707, 3042, 3044, 3072, 3093, 3126, 3136, 3141, 3460, 3463, 3548
Zero-point energy: 4.740 eV
Entropy at 298.15 K (vibrations below 60 cm^-1 counted as 60): 447.4 J/(mol K)
Rotational constants (GHz): 1.216, 0.799, 0.621

C#C[C@H]1C[C@H](C)[C@@](NC(=O)Nc2ccccc2S)(N(C)C)O1, C16H21N3O2S:

Vibrational wavenumbers, cm⁻¹: 19, 24, 48, 63, 76, 81, 93, 110, 133, 163, 175, 187, 205, 222, 235, 241, 244, 262, 278, 298, 312, 329, 371, 383, 406, 414, 438, 445, 453, 479, 500, 542, 547, 573, 584, 590, 646, 651, 675, 678, 725, 748, 756, 765, 768, 800, 817, 833, 877, 883, 926, 950, 951, 957, 965, 993, 996, 1018, 1030, 1059, 1060, 1072, 1077, 1096, 1103, 1129, 1138, 1153, 1156, 1176, 1195, 1205, 1237, 1263, 1273, 1291, 1297, 1313, 1316, 1326, 1336, 1365, 1379, 1397, 1427, 1441, 1460, 1470, 1479, 1496, 1498, 1503, 1505, 1509, 1514, 1517, 1530, 1590, 1633, 1640, 1766, 2170, 2665, 2973, 2977, 3046, 3049, 3061, 3086, 3088, 3093, 3111, 3128, 3141, 3154, 3168, 3185, 3194, 3208, 3243, 3393, 3459, 3616
Zero-point energy: 9.579 eV
Entropy at 298.15 K (vibrations below 60 cm^-1 counted as 60): 639.8 J/(mol K)
Rotational constants (GHz): 0.452, 0.180, 0.159

C#C[C@H]1C[C@@H](C)[C@@](NC(=O)Nc2ccccc2S)(N(C)C)O1, C16H21N3O2S:

Vibrational wavenumbers, cm⁻¹: 20, 25, 43, 64, 82, 85, 111, 125, 131, 163, 176, 191, 204, 235, 237, 242, 264, 278, 280, 290, 308, 318, 363, 382, 392, 406, 429, 445, 458, 476, 491, 505, 542, 548, 577, 597, 627, 649, 674, 682, 692, 725, 747, 760, 765, 791, 809, 878, 883, 887, 921, 948, 952, 964, 966, 997, 1011, 1026, 1036, 1053, 1059, 1079, 1085, 1094, 1128, 1143, 1151, 1154, 1161, 1176, 1181, 1194, 1226, 1270, 1275, 1283, 1301, 1314, 1331, 1342, 1352, 1376, 1383, 1395, 1420, 1442, 1464, 1472, 1479, 1497, 1498, 1502, 1505, 1509, 1518, 1520, 1536, 1588, 1633, 1640, 1768, 2180, 2661, 2975, 3006, 3013, 3022, 3046, 3074, 3076, 3081, 3120, 3130, 3133, 3150, 3159, 3185, 3194, 3208, 3244, 3406, 3460, 3618
Zero-point energy: 9.579 eV
Entropy at 298.15 K (vibrations below 60 cm^-1 counted as 60): 636.4 J/(mol K)
Rotational constants (GHz): 0.432, 0.186, 0.161